Bonds broken and formed, computed (isolated molecules, 298.15 K, bond dissociation enthalpies in kJ/mol, ±1.9 kJ/mol)

NCCCCC(N)=O + hydrogen bromide (Br) -> NC(=O)CCBr + ethylamine (CCN): ΔH 20.8 kJ/mol
  broken: C-C in NCCCCC(N)=O 378.6, Br-H in hydrogen bromide (Br) 364.7
  formed: C-Br in NC(=O)CCBr 296.8, C-H in ethylamine (CCN) 425.7

NCCCCC1CCC1 + chlorine (ClCl) -> NCCCCCl + chlorocyclobutane (ClC1CCC1): ΔH -103.6 kJ/mol
  broken: C-C in NCCCCC1CCC1 377.2, Cl-Cl in chlorine (ClCl) 242.0
  formed: C-Cl in NCCCCCl 357.8, C-Cl in chlorocyclobutane (ClC1CCC1) 365.0

NCCCCCCl + hydrogen ([H][H]) -> CCCCCl + methylamine (CN): ΔH -34.8 kJ/mol
  broken: C-C in NCCCCCCl 341.5, H-H in hydrogen ([H][H]) 435.4
  formed: C-H in CCCCCl 423.9, C-H in methylamine (CN) 387.8

NCCCCCN + methane (C) -> ethylamine (CCN) + CCCCN: ΔH 10.8 kJ/mol
  broken: C-C in NCCCCCN 342.4, C-H in methane (C) 438.0
  formed: C-C in ethylamine (CCN) 345.1, C-H in CCCCN 424.5

NCCCCF + hydrogen bromide (Br) -> NCC(Br)CCF + hydrogen ([H][H]): ΔH 39.4 kJ/mol
  broken: C-H in NCCCCF 414.8, Br-H in hydrogen bromide (Br) 364.7
  formed: C-Br in NCC(Br)CCF 304.7, H-H in hydrogen ([H][H]) 435.4